Bond strengths, computed (isolated molecules, 298.15 K, ±2 kJ/mol):

C=Cc1ncccc1C1CC1

bond: radicals formed; bond dissociation enthalpy (kJ/mol)
C-H: C=Cc1ncccc1[C]1CC1 + hydrogen atom ([H]); 405
C-H: C=[C]c1ncccc1C1CC1 + hydrogen atom ([H]); 439
C-H: C=Cc1n[c]ccc1C1CC1 + hydrogen atom ([H]); 447
C-H: C=Cc1ncccc1C1[CH]C1 + hydrogen atom ([H]); 456
C-C: vinyl radical ([CH]=C) + [c]1ncccc1C1CC1; 459
C-C: C=Cc1[c]cccn1 + [CH]1CC1; 466
C-H: C=Cc1ncc[c]c1C1CC1 + hydrogen atom ([H]); 468
C-H: [CH]=Cc1ncccc1C1CC1 + hydrogen atom ([H]); 469
C-H: C=Cc1nc[c]cc1C1CC1 + hydrogen atom ([H]); 474

C=Cc1ncccc1O

O-H: C=Cc1ncccc1[O] + hydrogen atom ([H]); 354
C-H: C=[C]c1ncccc1O + hydrogen atom ([H]); 430
C-H: [CH]=Cc1ncccc1O + hydrogen atom ([H]); 449
C-H: C=Cc1n[c]ccc1O + hydrogen atom ([H]); 451
C-O: C=Cc1[c]cccn1 + hydroxyl radical ([OH]); 461
C-C: vinyl radical ([CH]=C) + Oc1[c]nccc1; 462
C-H: C=Cc1ncc[c]c1O + hydrogen atom ([H]); 471
C-H: C=Cc1nc[c]cc1O + hydrogen atom ([H]); 474

C=Cc1ncccc1Oc1ccccc1

C-O: C=Cc1ncccc1[O] + phenyl radical ([c]1ccccc1); 328
C-O: C=Cc1[c]cccn1 + phenoxy radical ([O]c1ccccc1); 335
C-H: C=[C]c1ncccc1Oc1ccccc1 + hydrogen atom ([H]); 444
C-H: C=Cc1n[c]ccc1Oc1ccccc1 + hydrogen atom ([H]); 449
C-C: vinyl radical ([CH]=C) + [c]1ncccc1Oc1ccccc1; 469
C-H: [CH]=Cc1ncccc1Oc1ccccc1 + hydrogen atom ([H]); 471
C-H: C=Cc1ncccc1Oc1c[c]ccc1 + hydrogen atom ([H]); 471
C-H: C=Cc1nc[c]cc1Oc1ccccc1 + hydrogen atom ([H]); 474
C-H: C=Cc1ncc[c]c1Oc1ccccc1 + hydrogen atom ([H]); 474
C-H: C=Cc1ncccc1Oc1[c]cccc1 + hydrogen atom ([H]); 475
C-H: C=Cc1ncccc1Oc1cc[c]cc1 + hydrogen atom ([H]); 476

C=Cc1ncccc1S(C)(=O)=O

C-S: C=Cc1ncccc1[S](=O)=O + methyl radical ([CH3]); 304
C-S: C=Cc1[c]cccn1 + C[S](=O)=O; 335
C-H: [CH2]S(=O)(=O)c1cccnc1C=C + hydrogen atom ([H]); 437
C-H: C=[C]c1ncccc1S(C)(=O)=O + hydrogen atom ([H]); 441
C-H: C=Cc1n[c]ccc1S(C)(=O)=O + hydrogen atom ([H]); 448
C-C: vinyl radical ([CH]=C) + CS(=O)(=O)c1[c]nccc1; 469
C-H: [CH]=Cc1ncccc1S(C)(=O)=O + hydrogen atom ([H]); 471
C-H: C=Cc1nc[c]cc1S(C)(=O)=O + hydrogen atom ([H]); 478
C-H: C=Cc1ncc[c]c1S(C)(=O)=O + hydrogen atom ([H]); 479

CC#Cc1cccnc1-c1ccc(C)cc1

C-H: [CH2]C#Cc1cccnc1-c1ccc(C)cc1 + hydrogen atom ([H]); 369
C-H: [CH2]c1ccc(-c2ncccc2C#CC)cc1 + hydrogen atom ([H]); 371
C-C: CC#Cc1cccnc1-c1cc[c]cc1 + methyl radical ([CH3]); 432
C-H: CC#Cc1cc[c]nc1-c1ccc(C)cc1 + hydrogen atom ([H]); 448
C-H: CC#Cc1cccnc1-c1[c]cc(C)cc1 + hydrogen atom ([H]); 463
C-H: CC#Cc1cccnc1-c1c[c]c(C)cc1 + hydrogen atom ([H]); 470
C-H: CC#Cc1[c]ccnc1-c1ccc(C)cc1 + hydrogen atom ([H]); 473
C-H: CC#Cc1c[c]cnc1-c1ccc(C)cc1 + hydrogen atom ([H]); 475
C-C: CC#Cc1[c]nccc1 + Cc1cc[c]cc1; 476
C-C: methyl radical ([CH3]) + [C]#Cc1cccnc1-c1ccc(C)cc1; 516
C-C: [C]#CC + Cc1ccc(-c2[c]cccn2)cc1; 572

CC#Cc1cccnc1C#CC

C-H: [CH2]C#Cc1cccnc1C#CC + hydrogen atom ([H]); 369
C-H: [CH2]C#Cc1ncccc1C#CC + hydrogen atom ([H]); 370
C-H: CC#Cc1cc[c]nc1C#CC + hydrogen atom ([H]); 449
C-H: CC#Cc1[c]ccnc1C#CC + hydrogen atom ([H]); 474
C-H: CC#Cc1c[c]cnc1C#CC + hydrogen atom ([H]); 474
C-C: methyl radical ([CH3]) + [C]#Cc1cccnc1C#CC; 519
C-C: [C]#Cc1ncccc1C#CC + methyl radical ([CH3]); 524
C-C: CC#Cc1[c]nccc1 + [C]#CC; 560
C-C: [C]#CC + CC#Cc1[c]cccn1; 586